## Isomers, computed (gas phase, 298.15 K)

### C11H19PS (±1 kJ/mol)

isomer: ΔH relative to the lowest isomer listed (kJ/mol)
C=C[C@H](S/C=C/P(C)C)C1CCC1: 0
C=C[C@H](S/C=C\P(C)C)C1CCC1: 4

### C4H6N2O5S (±0.9 kJ/mol)

CS(=O)(=O)[C@H]1C(=O)N[C@@H]1[N+](=O)[O-]: 0
CS(=O)(=O)[C@H]1C(=O)N[C@H]1[N+](=O)[O-]: 15

### C14H21NO3S (±1.2 kJ/mol)

O=C(O[C@H]1CC[C@]2(/C=N\O)CC[C@H]12)[C@@H]1CCCCS1: 0
O=C(O[C@H]1CC[C@@]2(/C=N/O)CC[C@H]12)[C@@H]1CCCCS1: 93
O=C(O[C@H]1CC[C@]2(/C=N\O)CC[C@@H]12)[C@@H]1CCCCS1: 99

### C15H14O (±3 kJ/mol)

Cc1ccc(-c2cccc(CC=O)c2)cc1: 0
O=Cc1cccc(CCc2ccccc2)c1: 1
O=CCCc1cccc(-c2ccccc2)c1: 6
c1ccc(-c2cccc(C[C@H]3CO3)c2)cc1: 100

### C6H12O3Si (±0.8 kJ/mol)

O=C(C[SiH3])C[C@H](O)[C@H]1CO1: 0
O=C(C[SiH3])C[C@H](O)[C@@H]1CO1: 2

### C13H12FN (±3 kJ/mol)

FCNc1cccc(-c2ccccc2)c1: 0
CCc1cccnc1-c1ccc(F)cc1: 14
FCCc1cccc(-c2ccncc2)c1: 18
FCc1cccnc1Cc1ccccc1: 27
Fc1cccc(NCc2ccccc2)c1: 27
FCc1ncccc1Cc1ccccc1: 29
C=C(C)c1ccc(-c2ccc(F)cc2)[nH]1: 54
Fc1ccc(-c2ccc(C3CC3)[nH]2)cc1: 100

### C6H11N (±0.7 kJ/mol)

C=CC/C=N/CC: 0
C=CC/C=N\CC: 15

### C8H15NO3 (±0.9 kJ/mol)

CN(C)[C@H]1CCC[C@@H](C(=O)O)O1: 0
CN(C)[C@H]1CCC[C@H](C(=O)O)O1: 6